## Conformers of C=CC[C@H](O)/C=C/[S@](C)=O, calculated (gas phase, atoms numbered as in the SMILES, hydrogens last, ±0.1 kcal/mol)

{"conformer": "1", "shape": "C1-C2-C3-C4 106°; C2-C3-C4-O5 -61°; C3-C4-O5-H17 45°; C3-C4-C6-C7 121°; C6-C7-S8-C9 119°", "relative_energy_kcal_per_mol": 0.00}
{"conformer": "2", "shape": "C1-C2-C3-C4 -103°; C2-C3-C4-O5 62°; C3-C4-O5-H17 -44°; C3-C4-C6-C7 128°; C6-C7-S8-C9 119°", "relative_energy_kcal_per_mol": 0.45}
{"conformer": "3", "shape": "C1-C2-C3-C4 -105°; C2-C3-C4-O5 -59°; C3-C4-O5-H17 69°; C3-C4-C6-C7 124°; C6-C7-S8-C9 119°", "relative_energy_kcal_per_mol": 1.71}
{"conformer": "4", "shape": "C1-C2-C3-C4 106°; C2-C3-C4-O5 -61°; C3-C4-O5-H17 41°; C3-C4-C6-C7 -116°; C6-C7-S8-C9 115°", "relative_energy_kcal_per_mol": 1.87}
{"conformer": "5", "shape": "C1-C2-C3-C4 -114°; C2-C3-C4-O5 -171°; C3-C4-O5-H17 60°; C3-C4-C6-C7 127°; C6-C7-S8-C9 119°", "relative_energy_kcal_per_mol": 2.11}